Bond strengths, calculated (isolated molecules, 298.15 K, some bonds left out, from a machine-learned potential, ±0.5 kcal/mol)

NC1CC(=O)N(C(F)(F)F)C1:

| bond | radicals formed | bond dissociation enthalpy (kcal/mol) |
| --- | --- | --- |
| C-N | [NH2] (amino radical) + O=C1C[CH]CN1C(F)(F)F | 85.2 |
| C-N | NC1C[N]C(=O)C1 + F[C](F)F | 101.3 |
| C-F | NC1CC(=O)N([C](F)F)C1 + [F] (fluorine atom) | 124.9 |
| N-H | [NH]C1CC(=O)N(C(F)(F)F)C1 + [H] (hydrogen atom) | 101.1 |
| C-H | N[C]1CC(=O)N(C(F)(F)F)C1 + [H] (hydrogen atom) | 91.5 |
| C-H | NC1[CH]C(=O)N(C(F)(F)F)C1 + [H] (hydrogen atom) | 95.6 |
| C-H | NC1[CH]N(C(F)(F)F)C(=O)C1 + [H] (hydrogen atom) | 95.5 |

COC(=N)CCCl:

| bond | radicals formed | bond dissociation enthalpy (kcal/mol) |
| --- | --- | --- |
| C-O | [CH3] (methyl radical) + N=C([O])CCCl | 78.5 |
| C-O | C[O] (methoxy radical) + N=[C]CCCl | 98.9 |
| C-C | CO[C]=N + [CH2]CCl | 93.5 |
| C-C | [CH2]C(=N)OC + [CH2]Cl | 82.1 |
| C-Cl | [CH2]CC(=N)OC + [Cl] (chlorine atom) | 84.2 |
| C-H | [CH2]OC(=N)CCCl + [H] (hydrogen atom) | 99.5 |
| N-H | COC(=[N])CCCl + [H] (hydrogen atom) | 98.7 |
| C-H | COC(=N)[CH]CCl + [H] (hydrogen atom) | 93.4 |
| C-H | COC(=N)C[CH]Cl + [H] (hydrogen atom) | 98.2 |

COCNC(=O)C(CO)CSC:

| bond | radicals formed | bond dissociation enthalpy (kcal/mol) |
| --- | --- | --- |
| C-O | [CH3] (methyl radical) + CSCC(CO)C(=O)NC[O] | 83.3 |
| C-O | C[O] (methoxy radical) + [CH2]NC(=O)C(CO)CSC | 81.4 |
| C-N | [CH2]OC + CSCC(CO)C([NH])=O | 97.8 |
| C-N | COC[NH] + CSCC([C]=O)CO | 99.5 |
| C-C | COCN[C]=O + CSC[CH]CO | 86.8 |
| C-C | COCNC(=O)[CH]CSC + [CH2]O | 86.6 |
| C-O | [CH2]C(CSC)C(=O)NCOC + [OH] (hydroxyl radical) | 96.4 |
| C-C | COCNC(=O)[CH]CO + [CH2]SC | 77.6 |
| C-S | [CH2]C(CO)C(=O)NCOC + C[S] | 75.1 |
| C-S | COCNC(=O)C(CO)C[S] + [CH3] (methyl radical) | 75.2 |
| C-H | [CH2]OCNC(=O)C(CO)CSC + [H] (hydrogen atom) | 96.8 |
| C-H | CO[CH]NC(=O)C(CO)CSC + [H] (hydrogen atom) | 94.6 |
| N-H | COC[N]C(=O)C(CO)CSC + [H] (hydrogen atom) | 111.6 |
| C-H | COCNC(=O)[C](CO)CSC + [H] (hydrogen atom) | 90.9 |
| C-H | COCNC(=O)C([CH]O)CSC + [H] (hydrogen atom) | 94.3 |
| O-H | COCNC(=O)C(C[O])CSC + [H] (hydrogen atom) | 105.5 |
| C-H | COCNC(=O)C([CH]SC)CO + [H] (hydrogen atom) | 94.3 |
| C-H | [CH2]SCC(CO)C(=O)NCOC + [H] (hydrogen atom) | 94.4 |

C#Cc1cocc1-c1ccccc1:

| bond | radicals formed | bond dissociation enthalpy (kcal/mol) |
| --- | --- | --- |
| C-C | [C]#C + [c]1cocc1-c1ccccc1 | 146.5 |
| C-C | C#Cc1[c]coc1 + [c]1ccccc1 (phenyl radical) | 126.1 |
| C-H | [C]#Cc1cocc1-c1ccccc1 + [H] (hydrogen atom) | 128.9 |
| C-H | C#Cc1[c]occ1-c1ccccc1 + [H] (hydrogen atom) | 120.6 |
| C-H | C#Cc1co[c]c1-c1ccccc1 + [H] (hydrogen atom) | 120.1 |
| C-H | C#Cc1cocc1-c1[c]cccc1 + [H] (hydrogen atom) | 112.7 |
| C-H | C#Cc1cocc1-c1c[c]ccc1 + [H] (hydrogen atom) | 112.6 |
| C-H | C#Cc1cocc1-c1cc[c]cc1 + [H] (hydrogen atom) | 112.9 |

CC(O)C=CS:

| bond | radicals formed | bond dissociation enthalpy (kcal/mol) |
| --- | --- | --- |
| C-C | [CH3] (methyl radical) + O[CH]C=CS | 71.3 |
| C-O | C[CH]C=CS + [OH] (hydroxyl radical) | 79.2 |
| C-C | C[CH]O + [CH]=CS | 97.7 |
| C-S | [CH]=CC(C)O + [SH] (sulfanyl radical) | 86.7 |
| C-H | [CH2]C(O)C=CS + [H] (hydrogen atom) | 102.9 |
| C-H | C[C](O)C=CS + [H] (hydrogen atom) | 76.3 |
| O-H | CC([O])C=CS + [H] (hydrogen atom) | 106.2 |
| C-H | CC(O)[C]=CS + [H] (hydrogen atom) | 109.2 |
| C-H | CC(O)C=[C]S + [H] (hydrogen atom) | 104.7 |
| S-H | CC(O)C=C[S] + [H] (hydrogen atom) | 80.9 |

CCC1CC=CC(=O)C1:

| bond | radicals formed | bond dissociation enthalpy (kcal/mol) |
| --- | --- | --- |
| C-C | [CH3] (methyl radical) + [CH2]C1CC=CC(=O)C1 | 89.6 |
| C-C | [CH2]C (ethyl radical) + O=C1C=CC[CH]C1 | 87.5 |
| C-H | [CH2]CC1CC=CC(=O)C1 + [H] (hydrogen atom) | 101.1 |
| C-H | C[CH]C1CC=CC(=O)C1 + [H] (hydrogen atom) | 99.0 |
| C-H | CC[C]1CC=CC(=O)C1 + [H] (hydrogen atom) | 96.9 |
| C-H | CCC1[CH]C=CC(=O)C1 + [H] (hydrogen atom) | 83.3 |
| C-H | CCC1C[C]=CC(=O)C1 + [H] (hydrogen atom) | 108.2 |
| C-H | CCC1CC=[C]C(=O)C1 + [H] (hydrogen atom) | 113.0 |
| C-H | CCC1[CH]C(=O)C=CC1 + [H] (hydrogen atom) | 93.6 |

O=C(O)CC=CC=NF:

| bond | radicals formed | bond dissociation enthalpy (kcal/mol) |
| --- | --- | --- |
| C-O | O=[C]CC=CC=NF + [OH] (hydroxyl radical) | 109.6 |
| C-C | O=[C]O + [CH2]C=CC=NF | 73.1 |
| C-C | [CH2]C(=O)O + [CH]=CC=NF | 98.3 |
| F-N | [N]=CC=CCC(=O)O + [F] (fluorine atom) | 68.7 |
| O-H | [O]C(=O)CC=CC=NF + [H] (hydrogen atom) | 110.7 |
| C-H | O=C(O)[CH]C=CC=NF + [H] (hydrogen atom) | 79.0 |
| C-H | O=C(O)C[C]=CC=NF + [H] (hydrogen atom) | 110.5 |
| C-H | O=C(O)CC=[C]C=NF + [H] (hydrogen atom) | 105.9 |

Cc1cncc(F)c1:

| bond | radicals formed | bond dissociation enthalpy (kcal/mol) |
| --- | --- | --- |
| C-C | [CH3] (methyl radical) + Fc1c[c]cnc1 | 104.0 |
| C-F | Cc1c[c]cnc1 + [F] (fluorine atom) | 125.3 |
| C-H | [CH2]c1cncc(F)c1 + [H] (hydrogen atom) | 89.9 |
| C-H | Cc1[c]ncc(F)c1 + [H] (hydrogen atom) | 108.0 |
| C-H | Cc1cn[c]c(F)c1 + [H] (hydrogen atom) | 108.1 |
| C-H | Cc1[c]c(F)cnc1 + [H] (hydrogen atom) | 114.4 |